Enthalpies of isomers of C6H9BO2, computed (isolated molecules, 298.15 K, ±0.018 eV):

isomer: relative enthalpy (eV)
- C#CCCBC(=O)OC: 4.597
- CC#CCBC(=O)OC: 4.447
- CC#CCBCC(=O)O: 3.554
- OCCBc1ccco1: 3.355
- CC#CBCCC(=O)O: 3.317
- C=C[C@@H]1[C@@H]2[C@H](B(O)O)[C@H]12: 2.077
- C=CC[C@@H]1C=C1B(O)O: 2.025
- OB(O)C1C=CCC=C1: 0.000